## Calculated heats of reaction (isolated molecules, 298.15 K, ±3 kJ/mol)

reaction                                                                                         type                                ΔH (kJ/mol)  ΔG (kJ/mol)
COC(=O)C1CCCCC1OC(C)=O + water (O) -> acetic acid (CC(=O)O) + COC(=O)C1CCCCC1O                   hydrolysis of the C(=O)-O bond      8            4
COC(=O)C1CCCCC1OC(C)=O + chlorine (ClCl) -> COC(=O)C1CC(Cl)CCC1OC(C)=O + hydrogen chloride (Cl)  chlorination of a saturated carbon  -131         -128